**Reaction energies, computed (gas phase, 298.15 K, from a machine-learned potential, ±0.7 kcal/mol)**

| reaction | type | reaction enthalpy (kcal/mol) | ΔG (kcal/mol) |
| --- | --- | --- | --- |
| C=C(C)C1CCC=CC1c1ccc([N+](=O)[O-])cc1 + O -> C=C(C)C1CCC=CC1c1ccccc1 + O[N+](=O)[O-] | reverse of the nitration of the aromatic ring with nitric acid | 31.4 | 29.8 |
| C=C(C)C1CCC(Br)C(Br)C1c1ccccc1 -> C=C(C)C1CCC=CC1c1ccccc1 + BrBr | reverse of the addition of bromine to the C=C bond | 30.6 | 18.2 |
| BrCC(Br)C1C=CCCC1 -> C=CC1C=CCCC1 + BrBr | reverse of the addition of bromine to the C=C bond | 30.2 | 18.5 |
| CC(Br)C1C=CCCC1 -> C=CC1C=CCCC1 + Br | reverse of the addition of hydrogen bromide to the C=C bond | 19.2 | 8.2 |
| CCC1C=CCCC1B(O)O -> C=CC1C=CCCC1B(O)O + [H][H] | reverse of the hydrogenation of the C=C bond | 27.8 | 19.8 |
| C=CC1C=CCC(Cl)C1B(O)O + Cl -> C=CC1C=CCCC1B(O)O + ClCl | reverse of the chlorination of a saturated carbon | 31.2 | 31.3 |
| COCC1CCC=CC1C1CC=CCC1 -> C=CC1C=CCCC1COC + C=CC=C | reverse of the Diels-Alder reaction with 1,3-butadiene | 37.7 | 22.6 |
| COCC1CCC=CC1C(C)Br -> C=CC1C=CCCC1COC + Br | reverse of the addition of hydrogen bromide to the C=C bond | 18.8 | 7.5 |